## Reaction enthalpies from bond strengths (computed, gas phase, 298.15 K, bond dissociation enthalpies in kJ/mol, ±2 kJ/mol)

CCOC1CCCC1SC + ClCl (chlorine) -> Cl (hydrogen chloride) + CCOC1C(Cl)CCC1SC: ΔH -126 kJ/mol
  broken: H-C in CCOC1CCCC1SC 417, Cl-Cl in ClCl (chlorine) 242
  formed: H-Cl in Cl (hydrogen chloride) 431, C-Cl in CCOC1C(Cl)CCC1SC 354